**Effects of one substituent (computed, gas phase, 298.15 K, ±0.6 kcal/mol)**

Bond dissociation enthalpy

substituent: molecule, product, bond dissociation enthalpy (kcal/mol)
carboxy: O=C(O)N1CCC(Cl)CC1, O=C(O)N1CC[C](Cl)CC1 + [H], 96.5
H: ClC1CCNCC1, Cl[C]1CCNCC1 + [H], 96.5
methoxycarbonyl: COC(=O)N1CCC(Cl)CC1, COC(=O)N1CC[C](Cl)CC1 + [H], 96.5
dimethylamino: CN(C)N1CCC(Cl)CC1, CN(C)N1CC[C](Cl)CC1 + [H], 96.6
isopropyl: CC(C)N1CCC(Cl)CC1, CC(C)N1CC[C](Cl)CC1 + [H], 96.6
acetyl: CC(=O)N1CCC(Cl)CC1, CC(=O)N1CC[C](Cl)CC1 + [H], 96.6
acetamido: CC(=O)NN1CCC(Cl)CC1, CC(=O)NN1CC[C](Cl)CC1 + [H], 96.6
amino: NN1CCC(Cl)CC1, NN1CC[C](Cl)CC1 + [H], 96.7
methyl: CN1CCC(Cl)CC1, CN1CC[C](Cl)CC1 + [H], 96.7
aminomethyl: NCN1CCC(Cl)CC1, NCN1CC[C](Cl)CC1 + [H], 96.7
hydroxymethyl: OCN1CCC(Cl)CC1, OCN1CC[C](Cl)CC1 + [H], 96.7
benzyl: ClC1CCN(Cc2ccccc2)CC1, Cl[C]1CCN(Cc2ccccc2)CC1 + [H], 96.7
cyclopropyl: ClC1CCN(C2CC2)CC1, Cl[C]1CCN(C2CC2)CC1 + [H], 96.7
ethyl: CCN1CCC(Cl)CC1, CCN1CC[C](Cl)CC1 + [H], 96.7
bromo: ClC1CCN(Br)CC1, Cl[C]1CCN(Br)CC1 + [H], 96.8
methoxy: CON1CCC(Cl)CC1, CON1CC[C](Cl)CC1 + [H], 96.8
ethynyl: C#CN1CCC(Cl)CC1, C#CN1CC[C](Cl)CC1 + [H], 96.8
hydroxy: ON1CCC(Cl)CC1, ON1CC[C](Cl)CC1 + [H], 96.8
phenyl: ClC1CCN(c2ccccc2)CC1, Cl[C]1CCN(c2ccccc2)CC1 + [H], 96.8
carbamoyl: NC(=O)N1CCC(Cl)CC1, NC(=O)N1CC[C](Cl)CC1 + [H], 96.8
mercapto: SN1CCC(Cl)CC1, SN1CC[C](Cl)CC1 + [H], 96.8
trifluoromethyl: FC(F)(F)N1CCC(Cl)CC1, FC(F)(F)N1CC[C](Cl)CC1 + [H], 96.8
chloro: ClC1CCN(Cl)CC1, Cl[C]1CCN(Cl)CC1 + [H], 96.8
formyl: O=CN1CCC(Cl)CC1, O=CN1CC[C](Cl)CC1 + [H], 96.8
methylthio: CSN1CCC(Cl)CC1, CSN1CC[C](Cl)CC1 + [H], 96.8
fluoro: FN1CCC(Cl)CC1, FN1CC[C](Cl)CC1 + [H], 96.9
vinyl: C=CN1CCC(Cl)CC1, C=CN1CC[C](Cl)CC1 + [H], 96.9
acetoxy: CC(=O)ON1CCC(Cl)CC1, CC(=O)ON1CC[C](Cl)CC1 + [H], 97.0
nitro: O=[N+]([O-])N1CCC(Cl)CC1, O=[N+]([O-])N1CC[C](Cl)CC1 + [H], 97.2
methylsulfonyl: CS(=O)(=O)N1CCC(Cl)CC1, CS(=O)(=O)N1CC[C](Cl)CC1 + [H], 97.3
cyano: N#CN1CCC(Cl)CC1, N#CN1CC[C](Cl)CC1 + [H], 97.3
tert-butyl: CC(C)(C)N1CCC(Cl)CC1, CC(C)(C)N1CC[C](Cl)CC1 + [H], 97.4

substituent: molecule, product, bond dissociation enthalpy (kcal/mol)
dimethylamino: COC(=O)c1cnc(N(C)C)nc1, COC(=O)c1[c]nc(N(C)C)nc1 + [H], 106.6
tert-butyl: COC(=O)c1cnc(C(C)(C)C)nc1, COC(=O)c1[c]nc(C(C)(C)C)nc1 + [H], 106.9
isopropyl: COC(=O)c1cnc(C(C)C)nc1, COC(=O)c1[c]nc(C(C)C)nc1 + [H], 107.0
phenyl: COC(=O)c1cnc(-c2ccccc2)nc1, COC(=O)c1[c]nc(-c2ccccc2)nc1 + [H], 107.0
vinyl: C=Cc1ncc(C(=O)OC)cn1, C=Cc1n[c]c(C(=O)OC)cn1 + [H], 107.1
ethyl: CCc1ncc(C(=O)OC)cn1, CCc1n[c]c(C(=O)OC)cn1 + [H], 107.1
methyl: COC(=O)c1cnc(C)nc1, COC(=O)c1[c]nc(C)nc1 + [H], 107.2
aminomethyl: COC(=O)c1cnc(CN)nc1, COC(=O)c1[c]nc(CN)nc1 + [H], 107.2
acetyl: COC(=O)c1cnc(C(C)=O)nc1, COC(=O)c1[c]nc(C(C)=O)nc1 + [H], 107.4
benzyl: COC(=O)c1cnc(Cc2ccccc2)nc1, COC(=O)c1[c]nc(Cc2ccccc2)nc1 + [H], 107.4
methoxy: COC(=O)c1cnc(OC)nc1, COC(=O)c1[c]nc(OC)nc1 + [H], 107.5
amino: COC(=O)c1cnc(N)nc1, COC(=O)c1[c]nc(N)nc1 + [H], 107.5
methylthio: COC(=O)c1cnc(SC)nc1, COC(=O)c1[c]nc(SC)nc1 + [H], 107.5
carbamoyl: COC(=O)c1cnc(C(N)=O)nc1, COC(=O)c1[c]nc(C(N)=O)nc1 + [H], 107.7
methoxycarbonyl: COC(=O)c1cnc(C(=O)OC)nc1, COC(=O)c1[c]nc(C(=O)OC)nc1 + [H], 107.7
H: COC(=O)c1cncnc1, COC(=O)c1[c]ncnc1 + [H], 107.7
ethynyl: C#Cc1ncc(C(=O)OC)cn1, C#Cc1n[c]c(C(=O)OC)cn1 + [H], 107.8
formyl: COC(=O)c1cnc(C=O)nc1, COC(=O)c1[c]nc(C=O)nc1 + [H], 107.9
hydroxymethyl: COC(=O)c1cnc(CO)nc1, COC(=O)c1[c]nc(CO)nc1 + [H], 107.9
acetamido: COC(=O)c1cnc(NC(C)=O)nc1, COC(=O)c1[c]nc(NC(C)=O)nc1 + [H], 108.0
mercapto: COC(=O)c1cnc(S)nc1, COC(=O)c1[c]nc(S)nc1 + [H], 108.0
cyclopropyl: COC(=O)c1cnc(C2CC2)nc1, COC(=O)c1[c]nc(C2CC2)nc1 + [H], 108.0
hydroxy: COC(=O)c1cnc(O)nc1, COC(=O)c1[c]nc(O)nc1 + [H], 108.1
carboxy: COC(=O)c1cnc(C(=O)O)nc1, COC(=O)c1[c]nc(C(=O)O)nc1 + [H], 108.4
bromo: COC(=O)c1cnc(Br)nc1, COC(=O)c1[c]nc(Br)nc1 + [H], 108.5
chloro: COC(=O)c1cnc(Cl)nc1, COC(=O)c1[c]nc(Cl)nc1 + [H], 108.6
acetoxy: COC(=O)c1cnc(OC(C)=O)nc1, COC(=O)c1[c]nc(OC(C)=O)nc1 + [H], 108.6
trifluoromethyl: COC(=O)c1cnc(C(F)(F)F)nc1, COC(=O)c1[c]nc(C(F)(F)F)nc1 + [H], 108.8
methylsulfonyl: COC(=O)c1cnc(S(C)(=O)=O)nc1, COC(=O)c1[c]nc(S(C)(=O)=O)nc1 + [H], 108.9
fluoro: COC(=O)c1cnc(F)nc1, COC(=O)c1[c]nc(F)nc1 + [H], 109.1
nitro: COC(=O)c1cnc([N+](=O)[O-])nc1, COC(=O)c1[c]nc([N+](=O)[O-])nc1 + [H], 109.9
cyano: COC(=O)c1cnc(C#N)nc1, COC(=O)c1[c]nc(C#N)nc1 + [H], 110.0

Proton affinity

substituent: molecule, product, proton affinity (kcal/mol)
methylsulfonyl: CS(=O)(=O)C(O)C(=O)OCC1CC1, CS(=O)(=O)C([OH2+])C(=O)OCC1CC1, 189.2
formyl: O=CC(O)C(=O)OCC1CC1, O=CC([OH2+])C(=O)OCC1CC1, 194.1
carboxy: O=C(O)C(O)C(=O)OCC1CC1, O=C(O)C([OH2+])C(=O)OCC1CC1, 194.3
methylthio: CSC(O)C(=O)OCC1CC1, CSC([OH2+])C(=O)OCC1CC1, 195.0
hydroxymethyl: O=C(OCC1CC1)C(O)CO, O=C(OCC1CC1)C([OH2+])CO, 198.3
acetyl: CC(=O)C(O)C(=O)OCC1CC1, CC(=O)C([OH2+])C(=O)OCC1CC1, 199.6
methoxycarbonyl: COC(=O)C(O)C(=O)OCC1CC1, COC(=O)C([OH2+])C(=O)OCC1CC1, 199.8
benzyl: O=C(OCC1CC1)C(O)Cc1ccccc1, O=C(OCC1CC1)C([OH2+])Cc1ccccc1, 202.2